Calculated electron affinities of radicals (gas phase, 298.15 K, from a machine-learned potential, ±0.5 kcal/mol):

| radical | anion | electron affinity (kcal/mol) |
| --- | --- | --- |
| [NH]Cc1c[nH]c(N)n1 | [NH-]Cc1c[nH]c(N)n1 | 16.0 |
| NCC1=C[N]C(N)=N1 | NCc1c[n-]c(N)n1 | 46.7 |
| [NH]c1nc(CN)c[nH]1 | [NH-]c1nc(CN)c[nH]1 | 37.7 |